Enthalpies of homolysis, calculated (isolated molecules, 298.15 K, ±2 kJ/mol):

O=CC1CCC(F)CC1

bond  radicals formed          enthalpy of homolysis (kJ/mol)
C-F   O=CC1CC[CH]CC1 + [F]     482
C-H   O=CC1C[CH]C(F)CC1 + [H]  422
C-H   O=CC1[CH]CC(F)CC1 + [H]  416
C-H   O=CC1CC[C](F)CC1 + [H]   412
C-H   O=[C]C1CCC(F)CC1 + [H]   373
C-H   O=C[C]1CCC(F)CC1 + [H]   363
C-C   [CH]=O + FC1CC[CH]CC1    346

O=CC1CCC(S)CC1

bond  radicals formed          enthalpy of homolysis (kJ/mol)
C-H   O=CC1[CH]CC(S)CC1 + [H]  417
C-H   O=CC1C[CH]C(S)CC1 + [H]  413
C-H   O=CC1CC[C](S)CC1 + [H]   390
C-H   O=[C]C1CCC(S)CC1 + [H]   373
S-H   O=CC1CCC([S])CC1 + [H]   366
C-H   O=C[C]1CCC(S)CC1 + [H]   364
C-C   [CH]=O + SC1CC[CH]CC1    346
C-S   O=CC1CC[CH]CC1 + [SH]    313

O=CC1CCC(c2ccccc2)CC1

bond  radicals formed                 enthalpy of homolysis (kJ/mol)
C-H   O=CC1CCC(c2cc[c]cc2)CC1 + [H]   473
C-H   O=CC1CCC(c2c[c]ccc2)CC1 + [H]   471
C-H   O=CC1CCC(c2[c]cccc2)CC1 + [H]   470
C-C   O=CC1CC[CH]CC1 + [c]1ccccc1     427
C-H   O=CC1[CH]CC(c2ccccc2)CC1 + [H]  416
C-H   O=CC1C[CH]C(c2ccccc2)CC1 + [H]  415
C-H   O=[C]C1CCC(c2ccccc2)CC1 + [H]   373
C-H   O=CC1CC[C](c2ccccc2)CC1 + [H]   372
C-H   O=C[C]1CCC(c2ccccc2)CC1 + [H]   363
C-C   [CH]=O + [CH]1CCC(c2ccccc2)CC1  347

O=[N+]([O-])C1CCC(CO)CC1

bond  radicals formed                     enthalpy of homolysis (kJ/mol)
O-H   [O]CC1CCC([N+](=O)[O-])CC1 + [H]    438
C-H   O=[N+]([O-])C1[CH]CC(CO)CC1 + [H]   418
C-H   O=[N+]([O-])C1C[CH]C(CO)CC1 + [H]   416
C-H   O=[N+]([O-])C1CC[C](CO)CC1 + [H]    411
C-H   O=[N+]([O-])C1CCC([CH]O)CC1 + [H]   398
C-H   O=[N+]([O-])[C]1CCC(CO)CC1 + [H]    395
C-O   [CH2]C1CCC([N+](=O)[O-])CC1 + [OH]  395
C-C   O=[N+]([O-])C1CC[CH]CC1 + [CH2]O    361
C-N   O=[N+][O-] + OCC1CC[CH]CC1          265